**Calculated enthalpies of homolysis (isolated molecules, 298.15 K, machine-learned potential, ±0.5 kcal/mol)**

**C#CC1CCCC(S(C)(=O)=O)C1**

bond  radicals formed                    enthalpy of homolysis (kcal/mol)
C-H   [C]#CC1CCCC(S(C)(=O)=O)C1 + [H]    133.0
C-C   [C]#C + CS(=O)(=O)C1C[CH]CCC1      124.3
C-H   C#CC1CCCC(S([CH2])(=O)=O)C1 + [H]  104.3
C-H   C#CC1[CH]C(S(C)(=O)=O)CCC1 + [H]   100.8
C-H   C#CC1[CH]CCC(S(C)(=O)=O)C1 + [H]   100.4
C-H   C#CC1CC[CH]C(S(C)(=O)=O)C1 + [H]   99.9
C-H   C#CC1C[CH]CC(S(C)(=O)=O)C1 + [H]   99.5
C-H   C#CC1CCC[C](S(C)(=O)=O)C1 + [H]    97.4
C-H   C#C[C]1CCCC(S(C)(=O)=O)C1 + [H]    87.4
C-S   C#CC1C[CH]CCC1 + C[S](=O)=O        72.0
C-S   C#CC1CCCC([S](=O)=O)C1 + [CH3]     71.2

**C#CC1CCCC([N+](=O)[O-])C1**

bond  radicals formed                     enthalpy of homolysis (kcal/mol)
C-H   [C]#CC1CCCC([N+](=O)[O-])C1 + [H]   133.3
C-C   [C]#C + O=[N+]([O-])C1C[CH]CCC1     123.9
C-H   C#CC1[CH]C([N+](=O)[O-])CCC1 + [H]  101.9
C-H   C#CC1[CH]CCC([N+](=O)[O-])C1 + [H]  100.7
C-H   C#CC1CC[CH]C([N+](=O)[O-])C1 + [H]  100.7
C-H   C#CC1C[CH]CC([N+](=O)[O-])C1 + [H]  99.6
C-H   C#CC1CCC[C]([N+](=O)[O-])C1 + [H]   94.8
C-H   C#C[C]1CCCC([N+](=O)[O-])C1 + [H]   87.5
C-N   C#CC1C[CH]CCC1 + O=[N+][O-]         62.5

**C#CC1CCCC(c2ccccc2)C1**

bond  radicals formed                 enthalpy of homolysis (kcal/mol)
C-H   [C]#CC1CCCC(c2ccccc2)C1 + [H]   132.9
C-C   [C]#C + [CH]1CCCC(c2ccccc2)C1   124.4
C-H   C#CC1CCCC(c2cc[c]cc2)C1 + [H]   112.9
C-H   C#CC1CCCC(c2c[c]ccc2)C1 + [H]   112.5
C-H   C#CC1CCCC(c2[c]cccc2)C1 + [H]   111.9
C-C   C#CC1C[CH]CCC1 + [c]1ccccc1     101.9
C-H   C#CC1[CH]CCC(c2ccccc2)C1 + [H]  100.1
C-H   C#CC1[CH]C(c2ccccc2)CCC1 + [H]  100.0
C-H   C#CC1CC[CH]C(c2ccccc2)C1 + [H]  99.1
C-H   C#CC1C[CH]CC(c2ccccc2)C1 + [H]  99.0
C-H   C#CC1CCC[C](c2ccccc2)C1 + [H]   88.4
C-H   C#C[C]1CCCC(c2ccccc2)C1 + [H]   87.2

**C1CC(C2CC2)CC(C2CC2)C1**

bond  radicals formed                  enthalpy of homolysis (kcal/mol)
C-H   [CH]1CC1C1CCCC(C2CC2)C1 + [H]    108.7
C-H   C1CC([C]2CC2)CC(C2CC2)C1 + [H]   106.5
C-H   [CH]1C(C2CC2)CCCC1C1CC1 + [H]    99.5
C-H   [CH]1CCC(C2CC2)CC1C1CC1 + [H]    99.3
C-H   [CH]1CC(C2CC2)CC(C2CC2)C1 + [H]  98.8
C-C   [CH]1CCCC(C2CC2)C1 + [CH]1CC1    98.3
C-H   C1C[C](C2CC2)CC(C2CC2)C1 + [H]   96.1

**C=CC1CCCC(C(=O)OC)C1**

bond  radicals formed                 enthalpy of homolysis (kcal/mol)
C-H   [CH]=CC1CCCC(C(=O)OC)C1 + [H]   111.1
C-H   C=[C]C1CCCC(C(=O)OC)C1 + [H]    108.0
C-H   C=CC1[CH]C(C(=O)OC)CCC1 + [H]   100.1
C-O   C=CC1CCCC([C]=O)C1 + C[O]       100.1
C-C   [CH]=C + COC(=O)C1C[CH]CCC1     99.8
C-H   C=CC1CC[CH]C(C(=O)OC)C1 + [H]   99.8
C-H   C=CC1[CH]CCC(C(=O)OC)C1 + [H]   99.6
C-H   [CH2]OC(=O)C1CCCC(C=C)C1 + [H]  99.3
C-H   C=CC1C[CH]CC(C(=O)OC)C1 + [H]   99.0
C-C   C=CC1C[CH]CCC1 + CO[C]=O        92.7
C-H   C=CC1CCC[C](C(=O)OC)C1 + [H]    91.0
C-O   C=CC1CCCC(C([O])=O)C1 + [CH3]   87.1
C-H   C=C[C]1CCCC(C(=O)OC)C1 + [H]    83.7

**C=CC1CCCC(C(C)=O)C1**

bond  radicals formed                enthalpy of homolysis (kcal/mol)
C-H   [CH]=CC1CCCC(C(C)=O)C1 + [H]   111.0
C-H   C=[C]C1CCCC(C(C)=O)C1 + [H]    107.9
C-H   C=CC1[CH]CCC(C(C)=O)C1 + [H]   99.7
C-C   [CH]=C + CC(=O)C1C[CH]CCC1     99.7
C-H   C=CC1CC[CH]C(C(C)=O)C1 + [H]   99.7
C-H   C=CC1[CH]C(C(C)=O)CCC1 + [H]   99.3
C-H   C=CC1C[CH]CC(C(C)=O)C1 + [H]   99.0
C-H   [CH2]C(=O)C1CCCC(C=C)C1 + [H]  96.9
C-H   C=CC1CCC[C](C(C)=O)C1 + [H]    88.6
C-C   C=CC1CCCC([C]=O)C1 + [CH3]     83.9
C-H   C=C[C]1CCCC(C(C)=O)C1 + [H]    83.5
C-C   C=CC1C[CH]CCC1 + C[C]=O        82.2